**Geometry and vibrations of COC[C@H]1CN1C(=O)O, C5H9NO3, calculated (isolated molecules, Å, at the energy minimum)**

18
C5H9NO3
H -0.77 -2.52 0.12
O -0.98 1.25 -1.55
H -1.20 0.42 1.04
H 0.84 0.75 -2.40
H 2.16 1.06 2.28
O 1.53 -1.10 2.61
C -0.85 -0.30 0.32
H -2.32 -0.19 -1.20
C 1.22 -0.42 1.67
H -0.74 -0.79 -1.74
H 0.94 1.52 -0.81
C -0.66 -1.70 0.81
O 1.62 0.86 1.51
H 0.47 2.48 -2.22
N 0.49 -0.85 0.57
C 0.40 1.51 -1.75
C -1.24 -0.05 -1.10
H -0.89 -1.91 1.85

Vibrational wavenumbers, cm⁻¹: 52, 77, 108, 127, 198, 230, 302, 346, 398, 494, 554, 574, 606, 765, 816, 847, 934, 957, 1015, 1055, 1094, 1135, 1147, 1178, 1190, 1198, 1200, 1234, 1280, 1327, 1380, 1407, 1465, 1479, 1492, 1506, 1520, 1524, 1806, 2996, 3013, 3092, 3097, 3136, 3146, 3154, 3233, 3800
Zero-point energy: 92.5 kcal/mol
Entropy at 298.15 K (vibrations below 60 cm^-1 counted as 60): 400.2 J/(mol K)
Rotational constants (GHz): 2.894, 1.123, 0.864